**Computed isomers (gas phase, 298.15 K)**

C8H12F2OS (±0.9 kJ/mol)

{"isomer": "O=C[C@@H]1C[C@@H](C(F)F)CCCS1", "enthalpy_above_the_lowest_of_these_kj_per_mol": 0.0}
{"isomer": "O=C[C@@H]1C[C@H](C(F)F)CCCS1", "enthalpy_above_the_lowest_of_these_kj_per_mol": 9.4}

C11H18F3NS (±1.1 kJ/mol)

{"isomer": "NC[C@@H]1SC[C@@H](C(F)(F)F)CC[C@@H]2CC[C@@H]21", "enthalpy_above_the_lowest_of_these_kj_per_mol": 15.3}
{"isomer": "NC[C@@H]1SC[C@@H](C(F)(F)F)CC[C@@H]2CC[C@H]21", "enthalpy_above_the_lowest_of_these_kj_per_mol": 0.0}
{"isomer": "NC[C@@H]1SC[C@@H](C(F)(F)F)CC[C@H]2CC[C@@H]21", "enthalpy_above_the_lowest_of_these_kj_per_mol": 6.4}
{"isomer": "NC[C@@H]1SC[C@H](C(F)(F)F)CC[C@@H]2CC[C@@H]21", "enthalpy_above_the_lowest_of_these_kj_per_mol": 21.2}

C2H5F2NO3Si (±1.7 kJ/mol)

{"isomer": "O=[N+]([O-])CO[SiH2]C(F)F", "enthalpy_above_the_lowest_of_these_kj_per_mol": 79.8}
{"isomer": "O=[N+]([O-])[SiH2]OCC(F)F", "enthalpy_above_the_lowest_of_these_kj_per_mol": 0.0}

C9H9Br (±1.9 kJ/mol)

{"isomer": "C/C=C/c1cccc(Br)c1", "enthalpy_above_the_lowest_of_these_kj_per_mol": 0.0}
{"isomer": "BrC/C=C/c1ccccc1", "enthalpy_above_the_lowest_of_these_kj_per_mol": 1.9}

C8H14S2 (±0.8 kJ/mol)

{"isomer": "C1CS[C@H]2SCCC[C@H]2C1", "enthalpy_above_the_lowest_of_these_kj_per_mol": 0.0}
{"isomer": "C1CS[C@H]2SCCC[C@@H]2C1", "enthalpy_above_the_lowest_of_these_kj_per_mol": 1.3}

C12H11F3O3 (±1.2 kJ/mol)

{"isomer": "O=C(/C=C/Cc1ccccc1)OCOC(F)(F)F", "enthalpy_above_the_lowest_of_these_kj_per_mol": 0.0}
{"isomer": "O=C(/C=C\\Cc1ccccc1)OCOC(F)(F)F", "enthalpy_above_the_lowest_of_these_kj_per_mol": 7.7}

C8H6F3NO (±2 kJ/mol)

{"isomer": "FC(F)(F)/N=C/C=C/c1ccco1", "enthalpy_above_the_lowest_of_these_kj_per_mol": 115.8}
{"isomer": "CC(=O)c1cncc(C(F)(F)F)c1", "enthalpy_above_the_lowest_of_these_kj_per_mol": 0.0}
{"isomer": "C=C(OC(F)(F)F)c1ccncc1", "enthalpy_above_the_lowest_of_these_kj_per_mol": 60.9}

C7H8F3NO2 (±2 kJ/mol)

{"isomer": "C=C(/C=C\\NC(C)=O)OC(F)(F)F", "enthalpy_above_the_lowest_of_these_kj_per_mol": 0.0}
{"isomer": "NC(=O)[C@@H]1C[C@@H]1/C=C\\OC(F)(F)F", "enthalpy_above_the_lowest_of_these_kj_per_mol": 31.3}
{"isomer": "C=C(CO/C=C/C(F)(F)F)C(N)=O", "enthalpy_above_the_lowest_of_these_kj_per_mol": 42.1}
{"isomer": "C=C(C)C[C@@](O)(C#N)OC(F)(F)F", "enthalpy_above_the_lowest_of_these_kj_per_mol": 52.9}
{"isomer": "N#C[C@@](O)(COC(F)(F)F)C1CC1", "enthalpy_above_the_lowest_of_these_kj_per_mol": 86.0}